# Conformers of O=S(=O)(c1nn[nH]c1B(O)O)[C@@H]1CCC[C@@H]2OCCC[C@@H]2C1, calculated (isolated molecules, atoms numbered as in the SMILES, hydrogens last, machine-learned potential, ±0.4 kJ/mol)

| conformer | shape | relative energy (kJ/mol) |
| --- | --- | --- |
| 1 | O1-S2-C4-N5 160°; N7-C8-B9-O10 5°; C8-B9-O10-H24 -180°; C8-B9-O11-H25 1°; O1-S2-C12-C13 73°; hydrogen bond O11-H···O1 1.79 Å | 0.0 |
| 2 | O1-S2-C4-N5 178°; N7-C8-B9-O10 -1°; C8-B9-O10-H24 180°; C8-B9-O11-H25 -1°; O1-S2-C12-C13 -56°; hydrogen bond O11-H···O1 1.76 Å | 3.2 |
| 3 | O1-S2-C4-N5 67°; N7-C8-B9-O10 -3°; C8-B9-O10-H24 180°; C8-B9-O11-H25 -1°; O1-S2-C12-C13 -172°; C15 on C16 axial; C22 on C21 equatorial; hydrogen bond O11-H···O3 1.78 Å | 5.3 |
| 4 | O1-S2-C4-N5 172°; N7-C8-B9-O10 3°; C8-B9-O10-H24 -179°; C8-B9-O11-H25 2°; O1-S2-C12-C13 -55°; C15 on C16 axial; C22 on C21 equatorial; hydrogen bond O11-H···O1 1.75 Å | 10.1 |
| 5 | O1-S2-C4-N5 46°; N7-C8-B9-O10 -177°; C8-B9-O10-H24 1°; C8-B9-O11-H25 -179°; O1-S2-C12-C13 78°; C15 on C16 axial; C22 on C21 equatorial; hydrogen bond O10-H···O3 1.75 Å | 10.4 |